Geometry and vibrations, calculated (isolated molecules, Å, at the energy minimum)

CC[C@@H]1C[C@H](Br)C(=O)O1, C6H9BrO2:

Harmonic vibrations (cm^-1): 56, 100, 112, 169, 200, 235, 256, 397, 432, 454, 552, 629, 682, 766, 793, 853, 930, 965, 993, 1033, 1055, 1105, 1143, 1151, 1191, 1213, 1223, 1300, 1304, 1318, 1353, 1382, 1422, 1430, 1482, 1498, 1508, 1517, 1861, 3029, 3037, 3045, 3069, 3083, 3099, 3120, 3136, 3142
Zero-point energy: 382 kJ/mol
Entropy at 298.15 K (vibrations below 60 cm^-1 counted as 60): 405.3 J/(mol K)
Rotational constants (GHz): 2.726, 0.558, 0.485

18
CC[C@@H]1C[C@H](Br)C(=O)O1
H 0.559 0.554 1.240
C -0.336 -1.305 0.571
H 2.257 1.970 -0.009
C -1.758 -0.974 0.973
C -2.062 0.289 0.174
H -0.338 -1.885 -0.352
O -0.886 0.854 -0.186
H 0.976 -0.290 -1.645
C 1.350 0.135 -0.711
Br -3.038 -2.369 0.638
C 0.237 0.083 0.307
O -3.124 0.757 -0.098
H 0.213 -1.852 1.332
H 2.685 1.546 -1.664
H 2.151 -0.519 -0.358
H 1.083 2.194 -1.305
C 1.875 1.545 -0.937
H -1.843 -0.733 2.031

O=S(=O)(N[C@@H]1CC[C@@H](CNc2cnccn2)SC1)c1cncs1, C13H17N5O2S3:

Harmonic vibrations (cm^-1): 14, 20, 25, 36, 44, 58, 77, 98, 118, 138, 149, 183, 204, 219, 224, 248, 259, 300, 316, 359, 371, 388, 412, 426, 431, 447, 475, 484, 510, 534, 545, 576, 592, 608, 615, 625, 653, 675, 698, 768, 770, 780, 825, 826, 846, 863, 887, 893, 909, 914, 925, 942, 973, 977, 1003, 1020, 1057, 1077, 1086, 1088, 1103, 1112, 1138, 1140, 1142, 1159, 1189, 1202, 1222, 1229, 1234, 1256, 1257, 1275, 1297, 1314, 1327, 1331, 1334, 1360, 1362, 1380, 1397, 1400, 1410, 1415, 1433, 1463, 1468, 1484, 1497, 1511, 1518, 1524, 1536, 1592, 1636, 3003, 3019, 3026, 3027, 3032, 3072, 3077, 3090, 3101, 3106, 3154, 3181, 3206, 3230, 3238, 3573, 3593
Zero-point energy: 813 kJ/mol
Entropy at 298.15 K (vibrations below 60 cm^-1 counted as 60): 644.0 J/(mol K)
Rotational constants (GHz): 0.509, 0.076, 0.070

40
O=S(=O)(N[C@@H]1CC[C@@H](CNc2cnccn2)SC1)c1cncs1
C -1.849 -2.987 -2.706
H -1.641 -1.068 -2.101
N -1.133 -1.932 -2.202
H -2.743 3.925 3.754
H -0.490 -2.667 -0.325
H 1.216 0.802 2.099
H -0.226 2.362 0.798
H -3.378 -1.744 -3.618
H 0.919 -0.357 -1.733
C 0.395 1.622 0.294
H 0.745 2.054 -0.648
C -1.696 4.014 3.512
C 0.571 -0.861 -0.826
N -1.395 -4.217 -2.494
S -0.676 0.214 -0.050
C -3.021 -2.756 -3.462
N -3.713 -3.738 -3.999
C -2.106 -5.209 -3.053
H -3.803 -5.798 -4.235
C -0.096 -2.167 -1.217
H 1.376 -1.575 1.024
H 0.797 5.714 2.459
H 0.651 -2.832 -1.650
C 0.182 4.912 2.836
S -0.623 2.696 3.769
C 1.584 1.226 1.163
O 3.136 4.222 2.940
H 2.445 -1.779 -0.360
H 2.890 0.650 -0.432
S 2.288 3.080 2.983
N -1.158 5.102 3.033
C 2.476 0.198 0.476
C -3.245 -4.984 -3.796
H 3.315 -0.017 1.136
H -1.741 -6.214 -2.888
H 2.533 3.088 0.784
O 2.436 2.032 3.936
C 0.652 3.672 3.170
C 1.742 -1.090 0.117
N 2.384 2.403 1.512

O=S(=O)(N[C@@H]1CC[C@H](CNc2cnccn2)SC1)c1cncs1, C13H17N5O2S3:

Harmonic vibrations (cm^-1): 14, 22, 23, 33, 48, 54, 59, 96, 134, 147, 162, 179, 186, 218, 264, 285, 298, 312, 328, 358, 374, 400, 425, 439, 464, 469, 490, 506, 518, 562, 568, 586, 612, 622, 631, 637, 650, 676, 686, 730, 768, 770, 823, 835, 846, 853, 864, 886, 908, 925, 927, 943, 958, 977, 986, 1020, 1026, 1066, 1074, 1087, 1089, 1101, 1121, 1133, 1138, 1179, 1188, 1199, 1206, 1230, 1234, 1253, 1256, 1290, 1308, 1316, 1324, 1333, 1344, 1356, 1366, 1388, 1398, 1404, 1410, 1415, 1426, 1461, 1465, 1473, 1486, 1492, 1513, 1524, 1544, 1592, 1637, 3027, 3032, 3046, 3050, 3061, 3070, 3075, 3100, 3112, 3116, 3155, 3181, 3207, 3230, 3239, 3519, 3623
Zero-point energy: 815 kJ/mol
Entropy at 298.15 K (vibrations below 60 cm^-1 counted as 60): 638.0 J/(mol K)
Rotational constants (GHz): 0.464, 0.090, 0.084

40
O=S(=O)(N[C@@H]1CC[C@H](CNc2cnccn2)SC1)c1cncs1
H 1.400 1.294 1.839
H 1.310 -2.244 0.212
C 0.165 0.680 4.556
H -0.963 1.969 -2.748
S 1.780 0.545 3.891
H 2.765 -1.599 0.966
H 0.098 -0.850 -1.576
C -0.551 1.829 4.752
H 2.570 -0.852 -1.380
H -0.958 -1.271 0.819
H -2.830 -2.220 -5.982
N -2.973 -0.352 -5.088
N -0.363 1.279 -3.168
S -0.426 0.903 -0.043
C 0.637 0.040 -1.241
N -1.819 1.654 5.234
C 0.945 -0.752 1.696
C -1.014 0.309 -3.888
N -0.369 -0.820 -4.163
N 1.618 0.410 2.285
C 1.961 -0.368 -0.613
H -2.995 -0.001 5.780
H -1.063 0.002 2.041
H 0.868 -1.508 2.479
C -1.031 -1.708 -4.920
H 2.502 0.526 -0.292
C 0.847 0.958 -2.441
H 1.534 0.467 -3.128
C -2.313 -1.488 -5.379
S -0.772 -0.684 5.004
H -2.844 1.456 -4.116
O 2.418 1.796 4.120
C -2.329 0.532 -4.356
C 1.790 -1.326 0.562
H -0.171 2.820 4.564
O 2.298 -0.693 4.369
C -0.460 -0.388 1.221
C -2.060 0.383 5.402
H 1.303 1.894 -2.116
H -0.507 -2.625 -5.154

O=C(Nc1ccnc(OC(F)(F)F)c1)N[C@@H]1C[C@@H]2NCCC[C@@H]21, C14H17F3N4O2:

Harmonic vibrations (cm^-1): 13, 16, 23, 43, 65, 69, 78, 100, 126, 180, 213, 219, 240, 248, 258, 302, 314, 357, 379, 394, 404, 432, 445, 466, 470, 498, 514, 529, 603, 616, 630, 648, 662, 667, 711, 733, 757, 769, 773, 792, 824, 836, 862, 865, 878, 889, 896, 906, 937, 945, 970, 985, 1003, 1009, 1020, 1036, 1066, 1095, 1100, 1106, 1119, 1127, 1163, 1184, 1192, 1203, 1207, 1222, 1234, 1260, 1263, 1269, 1274, 1287, 1298, 1309, 1319, 1327, 1348, 1355, 1358, 1368, 1384, 1395, 1411, 1429, 1467, 1485, 1486, 1499, 1511, 1520, 1538, 1554, 1635, 1655, 1771, 2954, 3002, 3027, 3045, 3063, 3071, 3080, 3089, 3094, 3132, 3140, 3187, 3205, 3267, 3523, 3538, 3628
Zero-point energy: 834 kJ/mol
Entropy at 298.15 K (vibrations below 60 cm^-1 counted as 60): 610.0 J/(mol K)
Rotational constants (GHz): 0.583, 0.100, 0.095

40
O=C(Nc1ccnc(OC(F)(F)F)c1)N[C@@H]1C[C@@H]2NCCC[C@@H]21
H 4.180 -0.093 1.131
H 0.451 -1.506 0.922
H -3.260 3.771 1.894
N 2.448 -2.403 -0.601
C 2.313 -0.876 1.855
C 1.284 -1.944 1.475
H 0.867 -2.388 2.380
H 2.687 -3.111 -1.283
C 0.552 1.146 -0.239
H -1.054 2.927 1.157
H 1.182 -0.595 -1.112
C -1.923 1.377 -0.065
H 2.919 -1.272 2.673
C 2.852 0.423 -0.464
C -5.996 1.115 -1.575
H 2.709 -3.537 1.187
H 1.820 0.021 2.234
F -7.227 0.647 -1.656
N -0.759 0.798 -0.548
H -0.885 0.076 -1.236
H 3.111 1.471 -0.357
C -1.962 2.467 0.810
C 1.921 -3.024 0.616
C 3.256 -0.504 0.721
C -4.300 1.399 0.002
F -6.012 2.420 -1.826
C -3.203 2.931 1.215
O 0.847 2.074 0.488
F -5.273 0.543 -2.548
C -3.138 0.824 -0.475
H 4.516 -2.189 -0.110
H 4.760 -0.061 -1.417
C 3.627 -1.585 -0.320
H -3.184 -0.029 -1.136
H 1.182 -3.771 0.329
O -5.524 0.825 -0.349
H 3.381 -0.675 -2.366
N 1.464 0.345 -0.869
C 3.748 -0.458 -1.364
N -4.378 2.420 0.827